Calculated positions (Å), displacements from the relaxed shape (Å), forces (eV/Å, ±0.009) and work on the way back, half of force times distance (eV), distorted molecules. Atoms in the order of the SMILES, hydrogens last

## c1ccc(CC2COOC2)cc1

atom x y z dx dy dz Fx Fy Fz work
C1 -3.312 -1.006 -0.110 0.000 -0.015 -0.129 2.688 1.854 1.239 0.094
C2 -2.252 -1.691 0.618 0.082 0.050 -0.043 -9.179 -1.720 -0.225 0.415
C3 -0.999 -1.622 0.264 -0.010 -0.105 -0.123 3.776 -8.573 8.540 0.094
C4 -0.658 -0.745 -0.475 -0.058 -0.204 0.055 3.961 14.444 -13.549 1.961
C5 0.837 -0.146 -0.988 -0.015 0.119 -0.189 -0.407 -2.521 5.327 0.650
C6 1.413 1.139 0.002 0.052 0.154 0.077 0.415 -5.603 -5.927 0.649
C7 3.045 1.188 -0.067 0.191 0.009 0.201 -8.121 2.365 -12.848 2.056
O8 3.374 0.306 0.614 -0.102 0.014 -0.045 7.349 -10.543 8.325 0.636
O9 2.520 0.021 1.795 0.055 0.040 0.096 -1.331 0.013 -1.630 0.115
C10 1.342 0.793 1.323 -0.021 -0.039 -0.110 3.825 2.395 6.139 0.425
C11 -1.668 0.174 -1.271 -0.076 -0.031 -0.102 -2.173 -6.863 7.558 0.197
C12 -3.014 0.142 -1.011 -0.077 0.157 -0.111 2.072 -4.594 2.456 0.577
H13 -4.240 -1.064 0.379 0.117 0.102 0.150 -1.401 -0.373 0.016 0.100
H14 -2.694 -2.517 1.248 -0.076 -0.014 -0.126 0.940 1.101 -0.329 0.023
H15 -0.177 -2.172 0.877 0.052 -0.065 -0.007 -1.487 0.533 -1.148 0.052
H16 1.131 -0.304 -1.994 0.122 -0.174 -0.123 -0.628 1.161 -1.432 0.051
H17 1.412 -1.006 -0.610 -0.048 0.108 -0.125 0.587 0.177 0.437 0.032
H18 0.741 1.853 -0.206 -0.059 -0.015 0.179 -1.456 3.519 -0.940 0.068
H19 3.095 0.831 -1.262 -0.108 -0.055 -0.004 0.559 1.103 2.457 0.065
H20 2.998 2.135 -0.061 -0.153 -0.074 -0.004 2.441 7.585 1.401 0.470
H21 1.716 1.745 1.908 0.228 -0.054 -0.019 -2.305 -1.006 -0.606 0.230
H22 0.517 0.292 1.621 0.032 -0.029 -0.204 -2.573 -1.209 1.446 0.171
H23 -1.339 0.761 -1.902 -0.033 -0.200 -0.011 3.704 5.702 -5.866 0.599
H24 -3.750 0.734 -1.430 -0.059 0.165 -0.023 -1.257 1.052 -0.841 -0.134

Sum of the work: 9.594 eV. Energy above the relaxed shape: 9.603 eV

## O=C(/C=C(/O)C1CCC1)C[SiH3]

atom x y z dx dy dz Fx Fy Fz work
O1 0.002 -0.582 -1.799 0.001 -0.023 -0.013 -1.192 0.843 -0.709 0.006
C2 0.766 -1.062 -1.005 -0.037 0.009 0.015 1.522 -1.317 -0.349 0.037
C3 1.082 -0.546 0.302 -0.023 0.012 -0.016 1.232 -0.782 1.297 0.029
C4 0.655 0.614 0.814 0.028 0.013 -0.012 -0.785 0.861 0.196 0.007
O5 0.923 1.006 2.074 -0.010 0.013 -0.010 1.347 -1.196 0.897 0.019
C6 -0.252 1.583 0.137 0.031 0.033 0.003 -0.636 -1.695 -0.539 0.039
C7 -1.792 1.298 0.287 0.019 -0.018 0.005 -0.381 0.389 -0.080 0.007
C8 -1.997 2.847 0.257 -0.015 -0.004 -0.011 1.018 -0.878 0.524 0.009
C9 -0.512 2.952 0.672 -0.010 -0.022 -0.019 0.598 1.754 0.397 0.026
C10 1.515 -2.340 -1.397 -0.004 0.001 0.008 -1.441 -0.044 -0.176 -0.002
Si11 0.618 -3.855 -0.704 -0.010 -0.001 0.024 0.388 -0.033 -0.525 0.008
H12 1.784 -1.149 0.939 0.022 0.011 0.002 -0.796 0.477 -0.683 0.007
H13 1.506 0.320 2.509 0.026 0.000 0.012 -0.989 1.105 -0.703 0.017
H14 -0.032 1.560 -0.926 0.009 -0.009 -0.001 0.007 0.170 -0.050 0.001
H15 -2.058 0.908 1.274 -0.015 0.004 0.010 0.273 0.037 -0.040 0.002
H16 -2.303 0.698 -0.465 -0.018 -0.024 0.028 0.291 0.024 -0.057 0.004
H17 -2.733 3.268 0.906 0.001 -0.014 -0.017 -0.428 0.236 0.420 0.005
H18 -2.120 3.222 -0.729 0.016 0.006 0.016 -0.232 0.184 -0.888 0.008
H19 0.107 3.766 0.264 0.013 -0.008 0.005 -0.321 -0.190 -0.104 0.002
H20 -0.367 3.014 1.747 0.036 0.023 -0.027 -0.254 -0.217 0.150 0.009
H21 2.505 -2.365 -1.031 -0.038 -0.016 -0.004 1.195 0.097 0.486 0.024
H22 1.534 -2.415 -2.488 -0.002 -0.004 0.003 -0.085 0.051 0.156 0.000
H23 0.687 -3.853 0.757 0.005 -0.005 0.009 -0.020 0.009 0.272 -0.001
H24 1.297 -5.082 -1.210 0.009 -0.006 0.014 -0.173 0.177 0.104 0.001
H25 -0.781 -3.824 -1.144 0.000 0.017 0.015 -0.136 -0.062 0.005 0.000

Sum of the work: 0.263 eV. Energy above the relaxed shape: 0.262 eV